## Effects of one substituent, calculated (isolated molecules, 298.15 K, ±0.5 kcal/mol)

### Bond dissociation enthalpy

{"substituent": "benzyl", "molecule": "O=C(OCCc1ccccc1)C(O)S", "product": "O=[C]OCCc1ccccc1 + O[CH]S", "bond_dissociation_enthalpy_kcal_per_mol": 85.2}
{"substituent": "carboxy", "molecule": "O=C(O)COC(=O)C(O)S", "product": "O=[C]OCC(=O)O + O[CH]S", "bond_dissociation_enthalpy_kcal_per_mol": 86.8}
{"substituent": "hydroxymethyl", "molecule": "O=C(OCCO)C(O)S", "product": "O=[C]OCCO + O[CH]S", "bond_dissociation_enthalpy_kcal_per_mol": 85.1}
{"substituent": "carbamoyl", "molecule": "NC(=O)COC(=O)C(O)S", "product": "NC(=O)CO[C]=O + O[CH]S", "bond_dissociation_enthalpy_kcal_per_mol": 87.0}
{"substituent": "cyclopropyl", "molecule": "O=C(OCC1CC1)C(O)S", "product": "O=[C]OCC1CC1 + O[CH]S", "bond_dissociation_enthalpy_kcal_per_mol": 85.5}
{"substituent": "hydroxy", "molecule": "O=C(OCO)C(O)S", "product": "O=[C]OCO + O[CH]S", "bond_dissociation_enthalpy_kcal_per_mol": 85.7}
{"substituent": "methylthio", "molecule": "CSCOC(=O)C(O)S", "product": "CSCO[C]=O + O[CH]S", "bond_dissociation_enthalpy_kcal_per_mol": 84.8}
{"substituent": "phenyl", "molecule": "O=C(OCc1ccccc1)C(O)S", "product": "O=[C]OCc1ccccc1 + O[CH]S", "bond_dissociation_enthalpy_kcal_per_mol": 84.9}
{"substituent": "vinyl", "molecule": "C=CCOC(=O)C(O)S", "product": "C=CCO[C]=O + O[CH]S", "bond_dissociation_enthalpy_kcal_per_mol": 85.3}
{"substituent": "ethynyl", "molecule": "C#CCOC(=O)C(O)S", "product": "C#CCO[C]=O + O[CH]S", "bond_dissociation_enthalpy_kcal_per_mol": 85.4}
{"substituent": "formyl", "molecule": "O=CCOC(=O)C(O)S", "product": "O=[C]OCC=O + O[CH]S", "bond_dissociation_enthalpy_kcal_per_mol": 86.8}
{"substituent": "dimethylamino", "molecule": "CN(C)COC(=O)C(O)S", "product": "CN(C)CO[C]=O + O[CH]S", "bond_dissociation_enthalpy_kcal_per_mol": 83.7}

{"substituent": "difluoromethyl", "molecule": "O=C(O)CC(=O)C(O)C(F)F", "product": "[O]C(C(=O)CC(=O)O)C(F)F + [H]", "bond_dissociation_enthalpy_kcal_per_mol": 109.5}
{"substituent": "phenoxy", "molecule": "O=C(O)CC(=O)C(O)Oc1ccccc1", "product": "[O]C(Oc1ccccc1)C(=O)CC(=O)O + [H]", "bond_dissociation_enthalpy_kcal_per_mol": 107.5}
{"substituent": "carboxymethyl", "molecule": "O=C(O)CC(=O)C(O)CC(=O)O", "product": "[O]C(CC(=O)O)C(=O)CC(=O)O + [H]", "bond_dissociation_enthalpy_kcal_per_mol": 108.6}
{"substituent": "chloro", "molecule": "O=C(O)CC(=O)C(O)Cl", "product": "[O]C(Cl)C(=O)CC(=O)O + [H]", "bond_dissociation_enthalpy_kcal_per_mol": 109.3}
{"substituent": "H", "molecule": "O=C(O)CC(=O)CO", "product": "[O]CC(=O)CC(=O)O + [H]", "bond_dissociation_enthalpy_kcal_per_mol": 106.4}
{"substituent": "4-(trifluoromethyl)phenyl", "molecule": "O=C(O)CC(=O)C(O)c1ccc(C(F)(F)F)cc1", "product": "[O]C(C(=O)CC(=O)O)c1ccc(C(F)(F)F)cc1 + [H]", "bond_dissociation_enthalpy_kcal_per_mol": 107.4}

### Proton affinity

{"substituent": "hydroxymethyl", "molecule": "NCC(CO)CC(N)=O", "product": "NC(=O)CC(C[NH3+])CO", "proton_affinity_kcal_per_mol": 237.3}
{"substituent": "ethyl", "molecule": "CCC(CN)CC(N)=O", "product": "CCC(C[NH3+])CC(N)=O", "proton_affinity_kcal_per_mol": 237.3}
{"substituent": "vinyl", "molecule": "C=CC(CN)CC(N)=O", "product": "C=CC(C[NH3+])CC(N)=O", "proton_affinity_kcal_per_mol": 236.0}
{"substituent": "amino", "molecule": "NCC(N)CC(N)=O", "product": "NC(=O)CC(N)C[NH3+]", "proton_affinity_kcal_per_mol": 236.4}
{"substituent": "methyl", "molecule": "CC(CN)CC(N)=O", "product": "CC(C[NH3+])CC(N)=O", "proton_affinity_kcal_per_mol": 236.0}
{"substituent": "H", "molecule": "NCCCC(N)=O", "product": "NC(=O)CCC[NH3+]", "proton_affinity_kcal_per_mol": 235.9}